# Computed bond dissociation enthalpy by substituent (gas phase, 298.15 K, ±2 kJ/mol)

| substituent | molecule | product | bond dissociation enthalpy (kJ/mol) |
| --- | --- | --- | --- |
| methyl | C=NCC | [CH]=NCC + [H] | 405.3 |
| cyclopropyl | C=NCC1CC1 | [CH]=NCC1CC1 + [H] | 405.3 |
| H | C=NC | [CH]=NC + [H] | 405.5 |
| 2-thienyl | C=NCc1cccs1 | [CH]=NCc1cccs1 + [H] | 407.7 |
| 4-(trifluoromethyl)phenyl | C=NCc1ccc(C(F)(F)F)cc1 | [CH]=NCc1ccc(C(F)(F)F)cc1 + [H] | 408.1 |
| methylthio | C=NCSC | [CH]=NCSC + [H] | 408.7 |
| 2-furyl | C=NCc1ccco1 | [CH]=NCc1ccco1 + [H] | 409.1 |
| cyanomethyl | C=NCCC#N | [CH]=NCCC#N + [H] | 410.8 |

| substituent | molecule | product | bond dissociation enthalpy (kJ/mol) |
| --- | --- | --- | --- |
| nitro | NC(=O)CC(N)C[N+](=O)[O-] | [CH2]C(N)=O + N[CH]C[N+](=O)[O-] | 329.7 |
| acetoxy | CC(=O)OCC(N)CC(N)=O | CC(=O)OC[CH]N + [CH2]C(N)=O | 331.1 |
| tert-butyl | CC(C)(C)CC(N)CC(N)=O | CC(C)(C)C[CH]N + [CH2]C(N)=O | 334.4 |
| trifluoromethyl | NC(=O)CC(N)CC(F)(F)F | [CH2]C(N)=O + N[CH]CC(F)(F)F | 336.8 |
| cyclopropyl | NC(=O)CC(N)CC1CC1 | [CH2]C(N)=O + N[CH]CC1CC1 | 343.0 |
| acetyl | CC(=O)CC(N)CC(N)=O | CC(=O)C[CH]N + [CH2]C(N)=O | 343.8 |
| phenyl | NC(=O)CC(N)Cc1ccccc1 | [CH2]C(N)=O + N[CH]Cc1ccccc1 | 344.4 |
| ethynyl | C#CCC(N)CC(N)=O | C#CC[CH]N + [CH2]C(N)=O | 345.4 |